Geometry, computed (gas phase, Å, at the energy minimum):

CCNC(=O)NCBr, C4H9BrN2O

Rotational constants (GHz): 2.217, 0.716, 0.592

17
CCNC(=O)NCBr C4H9BrN2O
H -1.784 -1.888 -0.610
N -1.382 -0.904 1.159
Br -2.997 0.267 -0.937
C -0.074 -0.461 0.981
H 1.952 -0.182 -1.585
C 1.661 0.153 -0.591
O 0.625 -0.205 1.941
N 0.342 -0.401 -0.318
C -2.260 -1.271 0.142
C 1.700 1.669 -0.496
H 2.348 -0.289 0.127
H -0.369 -0.204 -1.005
H 2.700 2.038 -0.723
H 1.434 1.987 0.509
H -3.147 -1.743 0.540
H -1.753 -0.686 2.068
H 1.004 2.120 -1.203

CS/C=C/c1ccncc1, C8H9NS

Rotational constants (GHz): 4.022, 0.451, 0.415

19
CS/C=C/c1ccncc1 C8H9NS
H -0.541 0.153 -2.015
C -0.731 0.814 0.046
H 0.858 0.682 1.511
C -2.006 1.348 -0.144
H -0.396 1.899 3.237
H 1.426 -0.886 0.099
C -0.089 0.064 -1.034
H -2.517 1.225 -1.089
H 3.149 -2.558 -0.518
H -3.618 2.442 0.756
H 1.749 -3.581 -0.940
C 0.978 -0.732 -0.877
C -2.625 2.032 0.894
N -2.072 2.228 2.092
S 1.778 -1.524 -2.205
C 2.515 -2.914 -1.326
C -0.142 1.030 1.295
C -0.844 1.727 2.266
H 3.129 -3.450 -2.045

CS/C=C\c1ccncc1, C8H9NS

Rotational constants (GHz): 3.413, 0.567, 0.492

19
CS/C=C\c1ccncc1 C8H9NS
H 2.861 0.319 -3.589
C 2.030 -0.318 -3.298
C -0.734 -0.096 0.801
H 0.473 1.602 0.193
H 0.393 2.673 2.391
H -0.114 -1.424 -2.349
C -0.067 1.117 0.991
S 1.338 0.394 -1.795
H -1.982 -1.530 1.819
N -0.773 1.243 3.292
C -1.435 -0.600 1.902
C -0.119 1.732 2.236
H 1.291 -0.325 -4.095
H 2.398 -1.323 -3.111
H -1.954 -0.302 3.961
C -0.748 -0.857 -0.444
H -1.480 -1.654 -0.484
C -1.420 0.088 3.104
C 0.043 -0.739 -1.525